Computed bond strengths (gas phase, 298.15 K, some bonds left out, ±0.02 eV)

COC(=N)Cc1ccccc1:

| bond | radicals formed | bond dissociation enthalpy (eV) |
| --- | --- | --- |
| C-O | [CH3] (methyl radical) + N=C([O])Cc1ccccc1 | 3.443 |
| C-C | CO[C]=N + [CH2]c1ccccc1 (benzyl radical) | 3.602 |
| C-H | COC(=N)[CH]c1ccccc1 + [H] (hydrogen atom) | 3.791 |
| C-C | [CH2]C(=N)OC + [c]1ccccc1 (phenyl radical) | 4.227 |
| C-H | [CH2]OC(=N)Cc1ccccc1 + [H] (hydrogen atom) | 4.299 |
| N-H | COC(=[N])Cc1ccccc1 + [H] (hydrogen atom) | 4.312 |
| C-O | C[O] (methoxy radical) + N=[C]Cc1ccccc1 | 4.333 |
| C-H | COC(=N)Cc1c[c]ccc1 + [H] (hydrogen atom) | 4.889 |
| C-H | COC(=N)Cc1[c]cccc1 + [H] (hydrogen atom) | 4.895 |
| C-H | COC(=N)Cc1cc[c]cc1 + [H] (hydrogen atom) | 4.899 |

CCN1CCN(Cl)CC1:

| bond | radicals formed | bond dissociation enthalpy (eV) |
| --- | --- | --- |
| Cl-N | CCN1CC[N]CC1 + [Cl] (chlorine atom) | 2.575 |
| C-N | [CH2]C (ethyl radical) + ClN1CC[N]CC1 | 3.517 |
| C-C | [CH3] (methyl radical) + [CH2]N1CCN(Cl)CC1 | 3.599 |
| C-H | C[CH]N1CCN(Cl)CC1 + [H] (hydrogen atom) | 4.015 |
| C-H | CCN1[CH]CN(Cl)CC1 + [H] (hydrogen atom) | 4.031 |
| C-H | [CH2]CN1CCN(Cl)CC1 + [H] (hydrogen atom) | 4.385 |